# Calculated hydrogenation of the C=N bond with [H][H] by substituent (isolated molecules, 298.15 K, ±3 kJ/mol)

substituent	molecule	product	reaction enthalpy (kJ/mol)
methoxycarbonyl	COC(=O)COC(=N)CCC#N	COC(=O)COC(N)CCC#N	-62.0
dihydroxyboryl	N#CCCC(=N)OCB(O)O	N#CCCC(N)OCB(O)O	-59.2
carboxy	N#CCCC(=N)OCC(=O)O	N#CCCC(N)OCC(=O)O	-57.9
2-hydroxyethyl	N#CCCC(=N)OCCCO	N#CCCC(N)OCCCO	-51.6
acetamido	CC(=O)NCOC(=N)CCC#N	CC(=O)NCOC(N)CCC#N	-49.0